Computed conformers (gas phase, atoms numbered as in the SMILES, hydrogens last, ±0.004 eV)

CN(C)[C@]1(NS(=O)(=O)[C@@H]2CCN[C@H](F)C2)CSc2nc[nH]c21:

conformer,shape,ΔE (eV)
1,C1-N2-C4-N5 -64°; N2-C4-N5-S6 103°; C4-N5-S6-O7 -16°; N5-S6-C9-C10 -64°; hydrogen bond N21-H···O7 2.01 Å,0.000
2,C1-N2-C4-N5 57°; N2-C4-N5-S6 91°; C4-N5-S6-O7 -36°; N5-S6-C9-C10 180°; S6 on C9 equatorial; F14 on C13 equatorial,0.012
3,C1-N2-C4-N5 -163°; N2-C4-N5-S6 66°; C4-N5-S6-O7 18°; N5-S6-C9-C10 -148°; hydrogen bond N21-H···O7 1.99 Å,0.110
4,C1-N2-C4-N5 70°; N2-C4-N5-S6 61°; C4-N5-S6-O7 17°; N5-S6-C9-C10 -60°; hydrogen bond N21-H···O7 2.12 Å,0.124
5,C1-N2-C4-N5 70°; N2-C4-N5-S6 61°; C4-N5-S6-O7 18°; N5-S6-C9-C10 -61°; hydrogen bond N21-H···O7 2.13 Å,0.127

CN(C)[C@]1(NS(=O)(=O)[C@@H]2CCN[C@@H](F)C2)CSc2nc[nH]c21:

conformer,shape,ΔE (eV)
1,C1-N2-C4-N5 171°; N2-C4-N5-S6 113°; C4-N5-S6-O7 -35°; N5-S6-C9-C10 -170°; S6 on C9 axial; F14 on C13 equatorial; hydrogen bond N21-H···O7 2.05 Å,0.000
2,C1-N2-C4-N5 -160°; N2-C4-N5-S6 60°; C4-N5-S6-O7 24°; N5-S6-C9-C10 -62°; hydrogen bond N21-H···O7 2.00 Å,0.016
3,C1-N2-C4-N5 172°; N2-C4-N5-S6 -71°; C4-N5-S6-O7 -17°; N5-S6-C9-C10 -91°; S6 on C9 equatorial; F14 on C13 axial,0.030
4,C1-N2-C4-N5 66°; N2-C4-N5-S6 -159°; C4-N5-S6-O7 -180°; N5-S6-C9-C10 -61°; S6 on C9 axial; F14 on C13 equatorial,0.166
5,C1-N2-C4-N5 66°; N2-C4-N5-S6 -158°; C4-N5-S6-O7 -179°; N5-S6-C9-C10 -61°; S6 on C9 axial; F14 on C13 equatorial,0.206